Enthalpies of isomers (computed, isolated molecules, 298.15 K):

C8H9Br (±0.19 kcal/mol):

isomer: enthalpy above the lowest of these (kcal/mol)
C#CC/C=C(\Br)C1CC1: 0.0
C#CC/C=C(/Br)C1CC1: 1.4

C5H11BO3 (±0.4 kcal/mol):

CCCC(=O)CB(O)O: 0.0
OC[C@H]1C[C@@H](B(O)O)C1: 28.8

C11H15N (±0.2 kcal/mol):

N#CC/C(=C\C1CCC1)C1CC1: 0.0
N#CC/C(=C/C1CCC1)C1CC1: 0.0

C6H11ClO2S (±0.2 kcal/mol):

CS(=O)(=O)[C@@H]1CCC[C@H]1Cl: 0.0
CS(=O)(=O)[C@@H]1CCC[C@@H]1Cl: 3.2

C3H3ClN2O (±0.3 kcal/mol):

ClCc1nnco1: 0.0
Cc1nonc1Cl: 31.2

C17H19N3O (±0.9 kcal/mol):

O=C(NCc1cnccn1)[C@@H]1CCCc2ccccc2C1: 0.0
CC(C)(C)c1cccc2ncc(Cc3c[nH]nc3O)cc12: 13.9
O=C(Nc1ccccc1)N[C@@H]1C[C@@H]1NCc1ccccc1: 18.5
CC(C)(C)c1ccoc1NCc1ccc2ncncc2c1: 21.4
C(=N\c1cc2ccccc2cn1)/[C@@H]1NCC[C@@H]2CCO[C@@H]21: 24.3
CCc1ccc(C#C[C@@H]2OCCc3c[nH]cc32)cc1NN: 79.9